Computed geometry and vibrations of CC(C)(C)c1cccnc1NC(=O)NS(=O)(=O)c1[nH]nnc1Cl, C12H15ClN6O3S (gas phase, Å, at the energy minimum):

38
C12H15ClN6O3S
H -0.675 -0.999 4.521
N -1.120 -1.614 -5.464
H -0.181 1.717 -1.537
O 1.023 -1.134 -2.212
C -0.070 0.292 2.100
H -1.391 -2.125 2.457
N -1.959 -0.707 -5.900
C -1.592 0.493 -5.395
O 0.064 2.722 -3.875
C 0.469 -1.030 2.658
O 1.902 1.051 -4.038
C -0.467 0.323 -4.618
H -1.475 3.230 3.114
H -0.352 -2.353 1.066
C -0.595 1.267 2.939
S 0.565 1.404 -3.727
H 0.483 -1.510 -4.182
C -1.072 2.481 2.450
H 2.196 -1.210 1.271
H 0.934 -0.264 4.651
Cl -2.453 1.908 -5.744
N 0.261 1.024 -2.153
C 0.597 -0.179 -1.586
H 2.326 -2.126 2.763
H 0.678 -1.189 0.104
H 0.763 -2.013 4.541
H 0.044 -3.145 2.580
H 2.531 -0.373 2.774
N 0.409 -0.280 -0.223
C -1.011 2.699 1.093
N -0.217 -1.003 -4.709
H -0.633 1.090 4.002
C 0.360 -1.065 4.185
C 1.964 -1.192 2.333
N -0.524 1.786 0.247
C -0.073 0.629 0.722
C -0.351 -2.226 2.147
H -1.358 3.619 0.645

Vibrational wavenumbers, cm⁻¹: 11, 22, 27, 59, 77, 100, 110, 123, 128, 147, 150, 168, 195, 206, 243, 253, 268, 275, 310, 324, 341, 362, 372, 381, 387, 408, 410, 449, 479, 511, 527, 550, 555, 578, 599, 621, 651, 661, 684, 709, 740, 744, 748, 767, 795, 817, 855, 882, 930, 945, 956, 970, 974, 996, 1008, 1044, 1051, 1058, 1090, 1103, 1126, 1133, 1158, 1204, 1213, 1224, 1232, 1241, 1270, 1272, 1293, 1309, 1334, 1341, 1407, 1418, 1432, 1440, 1444, 1470, 1486, 1487, 1495, 1501, 1507, 1517, 1519, 1528, 1536, 1549, 1636, 1641, 1753, 3036, 3041, 3044, 3113, 3114, 3118, 3120, 3123, 3132, 3194, 3217, 3233, 3264, 3562, 3673
Zero-point energy: 180.1 kcal/mol
Entropy at 298.15 K (vibrations below 60 cm^-1 counted as 60): 637.0 J/(mol K)
Rotational constants (GHz): 0.445, 0.115, 0.106